## Computed electron affinities of radicals (gas phase, 298.15 K, ±0.5 kcal/mol)

radical,anion,electron affinity (kcal/mol)
C[N]C1CCCNCN1,C[N-]C1CCCNCN1,23.4
CNC1CCC[N]CN1,CNC1CCC[N-]CN1,22.1
CNC1CCCNC[N]1,CNC1CCCNC[N-]1,27.2
C[N]C1CCCOC1O,C[N-]C1CCCOC1O,33.9
C[N]C1CCCSC1,C[N-]C1CCCSC1,23.6
C[N]C1CCNC1,C[N-]C1CCNC1,22.6
CNC1CC[N]C1,CNC1CC[N-]C1,19.0
C[N]C1CCNCC1,C[N-]C1CCNCC1,18.9
CNC1CC[N]CC1,CNC1CC[N-]CC1,19.9
C[N]C1CCSCC1C,C[N-]C1CCSCC1C,23.0